Conformers, computed (isolated molecules, atoms numbered as in the SMILES, hydrogens last, ±0.004 eV)

**CP(C)[C@H]1OC[C@H](C=O)[C@@H]1C(=O)[C@@H]1CCCCO1**

conformer	shape	relative energy (eV)
1	C1-P2-C4-O5 57°; C6-C7-C8-O9 -134°; C7-C10-C11-O12 -125°; C10-C11-C13-C14 117°; C11 on C13 equatorial	0.000
2	C1-P2-C4-O5 162°; C6-C7-C8-O9 -128°; C7-C10-C11-O12 -55°; C10-C11-C13-C14 179°; C11 on C13 axial	0.068
3	C1-P2-C4-O5 173°; C6-C7-C8-O9 153°; C7-C10-C11-O12 112°; C10-C11-C13-C14 129°; C11 on C13 equatorial	0.110
4	C1-P2-C4-O5 164°; C6-C7-C8-O9 -148°; C7-C10-C11-O12 -29°; C10-C11-C13-C14 -80°; C11 on C13 axial	0.144

**CP(C)[C@H]1OC[C@H]1[C@H](C[C@H]1CCSCN1)c1nnsc1F**

conformer	shape	relative energy (eV)
1	C1-P2-C4-O5 57°; C6-C7-C8-C9 -73°; C7-C8-C9-C10 172°; C8-C9-C10-C11 174°; C7-C8-C16-N17 49°; C9 on C10 equatorial	0.000
2	C1-P2-C4-O5 71°; C6-C7-C8-C9 35°; C7-C8-C9-C10 160°; C8-C9-C10-C11 174°; C7-C8-C16-N17 55°; C9 on C10 equatorial	0.073
3	C1-P2-C4-O5 55°; C6-C7-C8-C9 -70°; C7-C8-C9-C10 -77°; C8-C9-C10-C11 150°; C7-C8-C16-N17 38°; C9 on C10 equatorial	0.078
4	C1-P2-C4-O5 -44°; C6-C7-C8-C9 -83°; C7-C8-C9-C10 64°; C8-C9-C10-C11 159°; C7-C8-C16-N17 -143°; C9 on C10 equatorial	0.121
5	C1-P2-C4-O5 149°; C6-C7-C8-C9 -80°; C7-C8-C9-C10 64°; C8-C9-C10-C11 66°; C7-C8-C16-N17 41°; C9 on C10 equatorial	0.226

**CP(C)[C@H]1OC[C@H]1[C@@H](C[C@H]1CCSCN1)c1nnsc1F**

conformer	shape	relative energy (eV)
1	C1-P2-C4-O5 -35°; C6-C7-C8-C9 176°; C7-C8-C9-C10 -154°; C8-C9-C10-C11 177°; C7-C8-C16-N17 -63°; C9 on C10 axial	0.000
2	C1-P2-C4-O5 -45°; C6-C7-C8-C9 172°; C7-C8-C9-C10 -176°; C8-C9-C10-C11 -83°; C7-C8-C16-N17 -62°; C9 on C10 equatorial	0.047
3	C1-P2-C4-O5 54°; C6-C7-C8-C9 176°; C7-C8-C9-C10 -180°; C8-C9-C10-C11 61°; C7-C8-C16-N17 -57°; C9 on C10 equatorial	0.053
4	C1-P2-C4-O5 54°; C6-C7-C8-C9 174°; C7-C8-C9-C10 174°; C8-C9-C10-C11 56°; C7-C8-C16-N17 -64°; C9 on C10 axial	0.106
5	C1-P2-C4-O5 171°; C6-C7-C8-C9 -75°; C7-C8-C9-C10 -63°; C8-C9-C10-C11 -179°; C7-C8-C16-N17 -67°; C9 on C10 equatorial	0.125

**CP(C)[C@H]1OC[C@H]1[C@@H](C[C@@H]1CCSCN1)c1nnsc1F**

conformer	shape	relative energy (eV)
1	C1-P2-C4-O5 -28°; C6-C7-C8-C9 -72°; C7-C8-C9-C10 -180°; C8-C9-C10-C11 -179°; C7-C8-C16-N17 -70°; C9 on C10 equatorial	0.000
2	C1-P2-C4-O5 -39°; C6-C7-C8-C9 -162°; C7-C8-C9-C10 -68°; C8-C9-C10-C11 -77°; C7-C8-C16-N17 -51°; C9 on C10 equatorial	0.039
3	C1-P2-C4-O5 62°; C6-C7-C8-C9 175°; C7-C8-C9-C10 -167°; C8-C9-C10-C11 -176°; C7-C8-C16-N17 -57°	0.116
4	C1-P2-C4-O5 54°; C6-C7-C8-C9 175°; C7-C8-C9-C10 62°; C8-C9-C10-C11 -108°; C7-C8-C16-N17 -26°; C9 on C10 equatorial	0.136
5	C1-P2-C4-O5 63°; C6-C7-C8-C9 -66°; C7-C8-C9-C10 -151°; C8-C9-C10-C11 -60°; C7-C8-C16-N17 108°; C9 on C10 equatorial	0.195